**Computed isomers (gas phase, 298.15 K)**

C15H25N5O2S (±1 kcal/mol):

isomer: relative enthalpy (kcal/mol)
- CC(C)(C)CC(=O)[C@@H]1C[C@@]2(N[C@H](O)c3cn[nH]n3)SCC[C@H]2N1: 10.9
- CS[C@@]1(C)C[C@@H]([C@@H](O)n2cnnn2)[C@@H]2CCC[C@H](NC(C)=O)[C@H]21: 0.0

C6H7NOS2 (±0.2 kcal/mol):

- O/N=C(/S)Cc1cccs1: 3.6
- O/N=C(\S)Cc1cccs1: 0.0

C11H14ClNO (±0.2 kcal/mol):

- CO/C(CCl)=N/Cc1ccc(C)cc1: 0.0
- CO/C(CCl)=N\Cc1ccc(C)cc1: 3.7

C10H15N5O6S (±0.3 kcal/mol):

- N[C@@H]1CCC[C@@]1(OCc1cnon1)C(=O)/C(=N\O)S(N)(=O)=O: 0.0
- N[C@@H]1CCC[C@]1(OCc1cnon1)C(=O)/C(=N\O)S(N)(=O)=O: 6.0
- N[C@@H]1CCC[C@@]1(OCc1cnon1)C(=O)/C(=N/O)S(N)(=O)=O: 3.6
- N[C@@H]1CCC[C@]1(OCc1cnon1)C(=O)/C(=N/O)S(N)(=O)=O: 2.7

C6H9ClN2O (±0.2 kcal/mol):

- CO/C(CCC#N)=N\CCl: 3.9
- CO/C(CCC#N)=N/CCl: 0.0

C10H13N3O2S2 (±0.7 kcal/mol):

- O=C(Cc1nnns1)[C@@H]1CO[C@H]2CCS[C@H]2C1: 9.1
- N#CCS(=O)(=O)[C@@H]1CC[C@@H](N)c2sccc2N1: 0.0

C8H16N2O2S (±0.2 kcal/mol):

- NS(=O)(=O)[C@@H]1C[C@H]2CCCN[C@H]2C1: 0.0
- NS(=O)(=O)[C@@H]1C[C@@H]2CCCN[C@@H]2C1: 0.5
- NS(=O)(=O)[C@@H]1C[C@H]2CCCN[C@@H]2C1: 1.6
- NS(=O)(=O)[C@@H]1C[C@@H]2CCCN[C@H]2C1: 1.3

C12H19N3O (±0.3 kcal/mol):

- O/N=C/C[C@@H](c1ncc[nH]1)C1CCCCC1: 0.0
- O/N=C\C[C@@H](c1ncc[nH]1)C1CCCCC1: 0.3